Acidities (computed, gas phase, 298.15 K, machine-learned potential, ±0.5 kcal/mol):

C=Cc1ccc2nc(N(C)C)[nH]c2c1

ion formed                  atom  deprotonation enthalpy (kcal/mol)
C=Cc1ccc2nc(N(C)C)[n-]c2c1  N     336.7

CCCS

ion formed  atom  deprotonation enthalpy (kcal/mol)
CCC[S-]     S     354.9